# Calculated conformers (gas phase, atoms numbered as in the SMILES, hydrogens last, from a machine-learned potential, ±0.4 kJ/mol)

## NC[C@H](Cc1ccc([N+](=O)[O-])cc1)C1CCC1

conformer: shape | energy above the lowest (kJ/mol)
1: H18-N1-C2-C3 -74°; N1-C2-C3-C4 -65°; C2-C3-C4-C5 169°; C3-C4-C5-C6 -66°; C7-C8-N9-O10 -179° | 0.0
2: H18-N1-C2-C3 74°; N1-C2-C3-C4 66°; C2-C3-C4-C5 180°; C3-C4-C5-C6 -69°; C7-C8-N9-O10 -2° | 0.6
3: H18-N1-C2-C3 72°; N1-C2-C3-C4 60°; C2-C3-C4-C5 62°; C3-C4-C5-C6 -100°; C7-C8-N9-O10 180° | 1.9
4: H18-N1-C2-C3 57°; N1-C2-C3-C4 62°; C2-C3-C4-C5 61°; C3-C4-C5-C6 70°; C7-C8-N9-O10 179° | 2.5
5: H18-N1-C2-C3 63°; N1-C2-C3-C4 -64°; C2-C3-C4-C5 170°; C3-C4-C5-C6 112°; C7-C8-N9-O10 0° | 3.7

## CP(C)(=O)c1cccc(Oc2ccccc2)c1

1: C1-P2-C5-C6 126°; C8-C9-O10-C11 -162°; C9-O10-C11-C12 64° | 0.0
2: C1-P2-C5-C6 127°; C8-C9-O10-C11 -146°; C9-O10-C11-C12 43° | 0.2
3: C1-P2-C5-C6 -53°; C8-C9-O10-C11 -157°; C9-O10-C11-C12 53° | 1.3
4: C1-P2-C5-C6 126°; C8-C9-O10-C11 40°; C9-O10-C11-C12 41° | 1.4
5: C1-P2-C5-C6 125°; C8-C9-O10-C11 21°; C9-O10-C11-C12 -121° | 1.6

## COc1cc([C@](F)(OC(F)F)c2ncsn2)cc(S)n1

1: C1-O2-C3-C4 -180°; C4-C5-C6-F7 -29°; C5-C6-O8-C9 -178°; C6-O8-C9-F10 -155°; C5-C6-C12-N13 50° | 0.0
2: C1-O2-C3-C4 -180°; C4-C5-C6-F7 140°; C5-C6-O8-C9 -177°; C6-O8-C9-F10 -151°; C5-C6-C12-N13 -159° | 0.8
3: C1-O2-C3-C4 180°; C4-C5-C6-F7 -24°; C5-C6-O8-C9 -176°; C6-O8-C9-F10 93°; C5-C6-C12-N13 -158° | 0.9
4: C1-O2-C3-C4 -179°; C4-C5-C6-F7 151°; C5-C6-O8-C9 174°; C6-O8-C9-F10 -100°; C5-C6-C12-N13 -66° | 2.0
5: C1-O2-C3-C4 180°; C4-C5-C6-F7 -26°; C5-C6-O8-C9 176°; C6-O8-C9-F10 -100°; C5-C6-C12-N13 -73° | 2.1

## COC(=O)c1cc([N+](=O)[O-])[nH]n1

1: C1-O2-C3-O4 0°; O2-C3-C5-C6 180°; C6-C7-N8-O9 -180° | 0.0
2: C1-O2-C3-O4 0°; O2-C3-C5-C6 0°; C6-C7-N8-O9 -179° | 2.8

## Nc1cc2[nH]ncc2c(S(=O)(=O)CNO)n1

1: H17-N1-C2-C3 26°; C8-C9-S10-O11 104°; C9-S10-C13-N14 -79°; S10-C13-N14-O15 -70°; C13-N14-O15-H25 60°; hydrogen bond O15-H···O11 2.01 Å | 0.0
2: H17-N1-C2-C3 -27°; C8-C9-S10-O11 115°; C9-S10-C13-N14 66°; S10-C13-N14-O15 179°; C13-N14-O15-H25 123° | 5.1
3: H17-N1-C2-C3 -162°; C8-C9-S10-O11 114°; C9-S10-C13-N14 172°; S10-C13-N14-O15 -73°; C13-N14-O15-H25 56°; hydrogen bond O15-H···O12 2.03 Å | 6.6
4: H17-N1-C2-C3 165°; C8-C9-S10-O11 -31°; C9-S10-C13-N14 68°; S10-C13-N14-O15 -76°; C13-N14-O15-H25 -124° | 7.9
5: H17-N1-C2-C3 161°; C8-C9-S10-O11 25°; C9-S10-C13-N14 -46°; S10-C13-N14-O15 -59°; C13-N14-O15-H25 -123° | 9.3